Calculated electron affinities of radicals (isolated molecules, 298.15 K, ±2 kJ/mol)

radical: anion | electron affinity (kJ/mol)
CC(C[CH]C=O)C1CC1: CC(C[CH-]C=O)C1CC1 | 176
C[C](CCCN)C(=O)O: C[C-](CCCN)C(=O)O | 147
CC(CCCN)C([O])=O: CC(CCCN)C(=O)[O-] | 348
CC(CCC[NH])C(C)(C)C: CC(CCC[NH-])C(C)(C)C | 83
CC(CCC[NH])C(F)(F)F: CC(CCC[NH-])C(F)(F)F | 103
C[C](CCCN)C(N)=O: C[C-](CCCN)C(N)=O | 124
CC(CCC[NH])C(N)=O: CC(CCC[NH-])C(N)=O | 106
CC(CCCN)C([NH])=O: CC(CCCN)C([NH-])=O | 284
CC(CCC[NH])C1CC1: CC(CCC[NH-])C1CC1 | 86
CC(CCC[NH])N(C)C: CC(CCC[NH-])N(C)C | 77
CC(CCC[NH])ON=O: CC(CCC[NH-])ON=O | 104